Calculated conformers (gas phase, atoms numbered as in the SMILES, hydrogens last, from a machine-learned potential, ±0.4 kJ/mol)

NCc1ccsc1C(F)F:

conformer: shape | relative energy (kJ/mol)
1: H11-N1-C2-C3 57°; N1-C2-C3-C4 -87°; S6-C7-C8-F9 -118° | 0.00
2: H11-N1-C2-C3 -67°; N1-C2-C3-C4 -45°; S6-C7-C8-F9 -123° | 0.21
3: H11-N1-C2-C3 62°; N1-C2-C3-C4 -66°; S6-C7-C8-F9 30° | 3.17
4: H11-N1-C2-C3 179°; N1-C2-C3-C4 -72°; S6-C7-C8-F9 -115° | 9.38

NCc1cn[nH]c1S(=O)(=O)Nc1cccnc1:

1: H18-N1-C2-C3 -170°; N1-C2-C3-C4 -115°; N6-C7-S8-O9 -143°; C7-S8-N11-C12 -66°; S8-N11-C12-C13 -66°; hydrogen bond N11-H···N1 2.17 Å | 0.00
2: H18-N1-C2-C3 172°; N1-C2-C3-C4 -171°; N6-C7-S8-O9 -130°; C7-S8-N11-C12 -61°; S8-N11-C12-C13 -68°; hydrogen bond N1-H···O9 2.27 Å; hydrogen bond N11-H···N1 2.12 Å | 2.90
3: H18-N1-C2-C3 167°; N1-C2-C3-C4 -163°; N6-C7-S8-O9 -135°; C7-S8-N11-C12 -61°; S8-N11-C12-C13 107°; hydrogen bond N1-H···O9 2.24 Å; hydrogen bond N11-H···N1 2.15 Å | 6.19
4: H18-N1-C2-C3 57°; N1-C2-C3-C4 -107°; N6-C7-S8-O9 13°; C7-S8-N11-C12 -63°; S8-N11-C12-C13 -72° | 15.57
5: H18-N1-C2-C3 -173°; N1-C2-C3-C4 -113°; N6-C7-S8-O9 -136°; C7-S8-N11-C12 -176°; S8-N11-C12-C13 61°; hydrogen bond N11-H···N1 2.03 Å | 16.24

NCc1cnc(Br)c(S(=O)(=O)[C@H]2C[C@H](F)O2)n1:

1: H18-N1-C2-C3 -163°; N1-C2-C3-C4 17°; C6-C8-S9-O10 -76°; C8-S9-C12-C13 -167° | 0.00
2: H18-N1-C2-C3 58°; N1-C2-C3-C4 125°; C6-C8-S9-O10 56°; C8-S9-C12-C13 -166° | 1.74
3: H18-N1-C2-C3 172°; N1-C2-C3-C4 161°; C6-C8-S9-O10 -66°; C8-S9-C12-C13 -170° | 1.90
4: H18-N1-C2-C3 -165°; N1-C2-C3-C4 21°; C6-C8-S9-O10 178°; C8-S9-C12-C13 -156° | 6.66
5: H18-N1-C2-C3 57°; N1-C2-C3-C4 179°; C6-C8-S9-O10 179°; C8-S9-C12-C13 -155° | 8.42